Bonds broken and formed, computed (isolated molecules, 298.15 K, bond dissociation enthalpies in kJ/mol, ±1.9 kJ/mol)

Oc1cc(S)n[nH]1 + Cl → Sc1cc(Cl)[nH]n1 + O
Broken: C-O in Oc1cc(S)n[nH]1 485.0, Cl-H in Cl 431.1
Formed: C-Cl in Sc1cc(Cl)[nH]n1 419.9, O-H in O 496.4
ΔH = 916.1 - 916.3 = -0.2 kJ/mol